# Vibrations, calculated (gas phase, harmonic)

## O=C(C[C@@H]1CCCNC1)[C@@H]1CCC[C@H]2NCNC[C@@H]2C1, C16H29N3O

Vibrational wavenumbers, cm⁻¹: 15, 30, 38, 71, 95, 102, 124, 145, 172, 187, 212, 236, 242, 254, 284, 309, 332, 340, 344, 397, 413, 430, 451, 460, 491, 505, 528, 549, 576, 598, 639, 716, 740, 771, 782, 798, 809, 828, 852, 871, 876, 878, 895, 918, 928, 953, 963, 973, 979, 996, 1006, 1037, 1049, 1058, 1060, 1084, 1096, 1098, 1109, 1128, 1130, 1138, 1143, 1154, 1163, 1167, 1177, 1180, 1206, 1220, 1227, 1248, 1255, 1264, 1275, 1286, 1300, 1311, 1316, 1329, 1340, 1342, 1350, 1353, 1367, 1374, 1375, 1382, 1384, 1389, 1390, 1396, 1398, 1403, 1414, 1416, 1422, 1454, 1482, 1482, 1488, 1488, 1489, 1490, 1493, 1500, 1501, 1504, 1506, 1517, 1525, 1765, 2948, 2995, 3000, 3003, 3008, 3009, 3019, 3021, 3022, 3024, 3028, 3030, 3032, 3038, 3048, 3050, 3064, 3066, 3069, 3070, 3073, 3074, 3084, 3088, 3090, 3106, 3504, 3524, 3542
Zero-point energy: 281.8 kcal/mol
Entropy at 298.15 K (vibrations below 60 cm^-1 counted as 60): 582.4 J/(mol K)
Rotational constants (GHz): 1.039, 0.119, 0.115

## C[C@@H](O)[C@H]1CCC[C@H](C(N)=O)CCC1, C11H21NO2

Vibrational wavenumbers, cm⁻¹: 35, 43, 66, 77, 95, 160, 171, 190, 201, 227, 250, 264, 292, 303, 326, 337, 378, 393, 470, 483, 501, 535, 589, 618, 633, 751, 764, 783, 816, 848, 852, 882, 898, 946, 968, 982, 1004, 1021, 1055, 1068, 1081, 1103, 1120, 1129, 1137, 1148, 1155, 1179, 1211, 1218, 1248, 1276, 1285, 1290, 1311, 1331, 1338, 1360, 1366, 1386, 1388, 1394, 1398, 1405, 1409, 1420, 1429, 1438, 1488, 1491, 1494, 1496, 1500, 1511, 1514, 1528, 1624, 1758, 2976, 3013, 3014, 3015, 3031, 3035, 3037, 3041, 3044, 3049, 3051, 3078, 3084, 3087, 3104, 3104, 3109, 3135, 3609, 3754, 3847
Zero-point energy: 198.5 kcal/mol
Entropy at 298.15 K (vibrations below 60 cm^-1 counted as 60): 517.2 J/(mol K)
Rotational constants (GHz): 1.478, 0.341, 0.323

## NC[C@@H]1[C@@H](F)S[C@H](N)N1/C=N\O, C5H11FN4OS

Vibrational wavenumbers, cm⁻¹: 39, 49, 79, 104, 120, 202, 234, 235, 260, 283, 296, 330, 362, 378, 429, 460, 500, 539, 570, 622, 743, 773, 810, 831, 870, 876, 905, 917, 941, 1010, 1026, 1084, 1101, 1112, 1183, 1194, 1220, 1254, 1274, 1313, 1323, 1342, 1365, 1382, 1391, 1415, 1424, 1435, 1515, 1649, 1661, 1724, 3036, 3045, 3092, 3116, 3135, 3199, 3506, 3508, 3597, 3606, 3853
Zero-point energy: 115.6 kcal/mol
Entropy at 298.15 K (vibrations below 60 cm^-1 counted as 60): 469.0 J/(mol K)
Rotational constants (GHz): 0.939, 0.748, 0.544